## Computed proton affinities (isolated molecules, 298.15 K, machine-learned potential, ±2 kJ/mol)

### C#CCC(=O)CSC

ion formed	atom	proton affinity (kJ/mol)
C#CCC(=[OH+])CSC	O	848
C#CCC(=O)C[SH+]C	S	840

### C#CCC(=O)OC(C)=O

ion formed	atom	proton affinity (kJ/mol)
C#CCC(=O)OC(C)=[OH+]	O	819
C#CCC(=[OH+])OC(C)=O	O	817

### C#CCCC(=O)C(C)C

ion formed	atom	proton affinity (kJ/mol)
C#CCCC(=[OH+])C(C)C	O	857